Proton affinities, computed (gas phase, 298.15 K, machine-learned potential, ±0.5 kcal/mol)

**C#CC(O)CC(C)=O**

ion formed: atom, proton affinity (kcal/mol)
C#CC(O)CC(C)=[OH+]: O, 205.2

**C#CCC(C=C)OC(=O)COC(F)(F)F**

C#CCC(C=C)OC(=[OH+])COC(F)(F)F: O, 198.9
C#CCC(C=C)[OH+]C(=O)COC(F)(F)F: O, 181.9